Computed conformers (isolated molecules, atoms numbered as in the SMILES, hydrogens last, ±0.1 kcal/mol)

NC(=O)[C@@H](CC=O)CC(F)F:

conformer,shape,ΔE (kcal/mol)
1,H12-N1-C2-O3 6°; N1-C2-C4-C5 85°; C2-C4-C5-C6 -79°; C4-C5-C6-O7 -2°; C2-C4-C8-C9 62°; hydrogen bond N1-H···O7 2.14 Å,0.00
2,H12-N1-C2-O3 7°; N1-C2-C4-C5 83°; C2-C4-C5-C6 -80°; C4-C5-C6-O7 0°; C2-C4-C8-C9 157°; hydrogen bond N1-H···O7 2.10 Å,1.43
3,H12-N1-C2-O3 9°; N1-C2-C4-C5 94°; C2-C4-C5-C6 -77°; C4-C5-C6-O7 -3°; C2-C4-C8-C9 169°; hydrogen bond N1-H···O7 2.22 Å,2.27
4,H12-N1-C2-O3 -170°; N1-C2-C4-C5 123°; C2-C4-C5-C6 -171°; C4-C5-C6-O7 6°; C2-C4-C8-C9 55°,2.49
5,H12-N1-C2-O3 159°; N1-C2-C4-C5 103°; C2-C4-C5-C6 -75°; C4-C5-C6-O7 -5°; C2-C4-C8-C9 78°,2.69

NC(=O)[C@@H](CC=O)CCCl:

conformer,shape,ΔE (kcal/mol)
1,H11-N1-C2-O3 8°; N1-C2-C4-C5 91°; C2-C4-C5-C6 -78°; C4-C5-C6-O7 -2°; C2-C4-C8-C9 62°; hydrogen bond N1-H···O7 2.20 Å,0.00
2,H11-N1-C2-O3 9°; N1-C2-C4-C5 92°; C2-C4-C5-C6 -78°; C4-C5-C6-O7 -2°; C2-C4-C8-C9 62°; hydrogen bond N1-H···O7 2.19 Å,1.10
3,H11-N1-C2-O3 11°; N1-C2-C4-C5 108°; C2-C4-C5-C6 -71°; C4-C5-C6-O7 -6°; C2-C4-C8-C9 -177°,1.64
4,H11-N1-C2-O3 9°; N1-C2-C4-C5 91°; C2-C4-C5-C6 -79°; C4-C5-C6-O7 -2°; C2-C4-C8-C9 163°; hydrogen bond N1-H···O7 2.19 Å,2.95